**Conformers of C=C(/C=C\S(C)(=O)=O)c1ccc([N+](=O)[O-])cc1 (computed, gas phase, atoms numbered as in the SMILES, hydrogens last, machine-learned potential, ±0.004 eV)**

conformer: shape | energy above the lowest (eV)
1: C1-C2-C3-C4 -52°; C3-C4-S5-C6 -52°; C1-C2-C9-C10 -30°; C11-C12-N13-O14 -180° | 0.000
2: C1-C2-C3-C4 128°; C3-C4-S5-C6 101°; C1-C2-C9-C10 -45°; C11-C12-N13-O14 -178° | 0.022
3: C1-C2-C3-C4 -50°; C3-C4-S5-C6 -156°; C1-C2-C9-C10 -32°; C11-C12-N13-O14 2° | 0.027
4: C1-C2-C3-C4 76°; C3-C4-S5-C6 -87°; C1-C2-C9-C10 33°; C11-C12-N13-O14 -1° | 0.036
5: C1-C2-C3-C4 -55°; C3-C4-S5-C6 -53°; C1-C2-C9-C10 -141°; C11-C12-N13-O14 -179° | 0.065